# Bonds broken and formed (computed, isolated molecules, 298.15 K, bond dissociation enthalpies in kcal/mol, from a machine-learned potential, ±0.5 kcal/mol)

O=CCOC(=O)CC=O + F (hydrogen fluoride) -> O=CCC(=O)OCF + C=O (formaldehyde)
Broken: C-C in O=CCOC(=O)CC=O 81.5, F-H in F (hydrogen fluoride) 136.3
Formed: C-F in O=CCC(=O)OCF 114.9, C-H in C=O (formaldehyde) 88.1
ΔH = 217.8 - 203.0 = 14.8 kcal/mol